**Calculated vibrations (isolated molecules, harmonic)**

COCCSC(=O)CC=O, C6H10O3S:

Frequencies (harmonic, cm-1): 23, 44, 56, 85, 97, 100, 178, 217, 235, 292, 310, 367, 454, 505, 538, 570, 697, 722, 815, 837, 986, 994, 1026, 1053, 1085, 1091, 1176, 1186, 1207, 1210, 1246, 1284, 1306, 1326, 1409, 1417, 1439, 1448, 1482, 1501, 1512, 1527, 1721, 1784, 2975, 2982, 2999, 3030, 3050, 3056, 3082, 3136, 3145, 3146
Zero-point energy: 413.6 kJ/mol
Entropy at 298.15 K (vibrations below 60 cm^-1 counted as 60): 462.9 J/(mol K)
Rotational constants (GHz): 1.803, 0.541, 0.484

COCCSC(=O)CCF, C6H11FO2S:

Frequencies (harmonic, cm-1): 23, 42, 46, 86, 96, 122, 169, 224, 244, 299, 312, 364, 439, 492, 518, 561, 698, 731, 815, 876, 964, 987, 1017, 1048, 1080, 1089, 1126, 1175, 1186, 1210, 1234, 1245, 1282, 1284, 1326, 1386, 1417, 1426, 1440, 1456, 1482, 1500, 1512, 1515, 1526, 1735, 2982, 2998, 3030, 3053, 3054, 3075, 3081, 3112, 3137, 3144, 3145
Zero-point energy: 446.3 kJ/mol
Entropy at 298.15 K (vibrations below 60 cm^-1 counted as 60): 461.4 J/(mol K)
Rotational constants (GHz): 2.965, 0.445, 0.439